**Conformers, calculated (isolated molecules, atoms numbered as in the SMILES, hydrogens last, from a machine-learned potential, ±0.004 eV)**

**C=C[C@@H]1[C@H]2CCCC[C@@H]2O[C@@H]1CC**

conformer,shape,ΔE (eV)
1,C1-C2-C3-C4 -123°; O10-C11-C12-C13 58°; C3 on C4 equatorial; O10 on C9 equatorial,0.000
2,C1-C2-C3-C4 -115°; O10-C11-C12-C13 159°; C3 on C4 equatorial; O10 on C9 equatorial,0.045
3,C1-C2-C3-C4 4°; O10-C11-C12-C13 57°; C3 on C4 equatorial; O10 on C9 equatorial,0.046
4,C1-C2-C3-C4 -125°; O10-C11-C12-C13 -53°; C3 on C4 equatorial; O10 on C9 equatorial,0.049
5,C1-C2-C3-C4 1°; O10-C11-C12-C13 -56°; C3 on C4 equatorial; O10 on C9 equatorial,0.083

**C[C@@H](c1ccncn1)c1[nH]ccc1OC(F)(F)F**

conformer,shape,ΔE (eV)
1,C1-C2-C3-C4 -118°; C1-C2-C9-N10 -68°; C12-C13-O14-C15 -89°; C13-O14-C15-F16 179°,0.000
2,C1-C2-C3-C4 -116°; C1-C2-C9-N10 -70°; C12-C13-O14-C15 86°; C13-O14-C15-F16 -179°,0.002
3,C1-C2-C3-C4 127°; C1-C2-C9-N10 -48°; C12-C13-O14-C15 -85°; C13-O14-C15-F16 179°,0.129
4,C1-C2-C3-C4 118°; C1-C2-C9-N10 -31°; C12-C13-O14-C15 20°; C13-O14-C15-F16 55°,0.188

**N#Cc1ccc(/C=C/[C@@H](O)OC(F)(F)F)cc1**

conformer,shape,ΔE (eV)
1,C5-C6-C7-C8 177°; C7-C8-C9-O10 127°; C8-C9-O10-H23 -175°; C8-C9-O11-C12 150°; C9-O11-C12-F13 52°,0.000
2,C5-C6-C7-C8 -170°; C7-C8-C9-O10 126°; C8-C9-O10-H23 -175°; C8-C9-O11-C12 150°; C9-O11-C12-F13 52°,0.000
3,C5-C6-C7-C8 -169°; C7-C8-C9-O10 -125°; C8-C9-O10-H23 50°; C8-C9-O11-C12 151°; C9-O11-C12-F13 180°,0.001
4,C5-C6-C7-C8 17°; C7-C8-C9-O10 18°; C8-C9-O10-H23 55°; C8-C9-O11-C12 151°; C9-O11-C12-F13 60°,0.004
5,C5-C6-C7-C8 167°; C7-C8-C9-O10 -125°; C8-C9-O10-H23 51°; C8-C9-O11-C12 167°; C9-O11-C12-F13 74°,0.010